Heats of reaction, calculated (gas phase, 298.15 K, ±0.7 kcal/mol)

reaction                                                                   heat of reaction (kcal/mol)
O=Cc1cccc(OC[N+](=O)[O-])c1 + CO = COC(O)c1cccc(OC[N+](=O)[O-])c1          -8.4
O=Cc1cccc(OC[N+](=O)[O-])c1 + NO = O=[N+]([O-])COc1cccc(C=NO)c1 + O        -13.0
O=Cc1cccc(OC[N+](=O)[O-])c1 + CN = CN=Cc1cccc(OC[N+](=O)[O-])c1 + O        -6.0
O=Cc1cccc(OC[N+](=O)[O-])c1 + C = C=O + Cc1cccc(OC[N+](=O)[O-])c1          11.9
O=Cc1cccc(OC[N+](=O)[O-])c1 + OO = O=C(O)c1cccc(OC[N+](=O)[O-])c1 + O      -87.0
O=Cc1cccc(OC[N+](=O)[O-])c1 + ClCl = O=Cc1cccc(OC(Cl)[N+](=O)[O-])c1 + Cl  -23.4
O=Cc1cccc(OC[N+](=O)[O-])c1 + C#N = N#CC(O)c1cccc(OC[N+](=O)[O-])c1        -7.6
O=Cc1cccc(OC[N+](=O)[O-])c1 + [H][H] = O=[N+]([O-])COc1cccc(CO)c1          -14.2
C=CC(=O)OCN(C)C + C = C=C + CC(=O)OCN(C)C                                  5.1
C=CC(=O)OCN(C)C + O = C=CC(=O)O + CN(C)CO                                  4.6
C=CC(=O)OCN(C)C + ClCl = C=CC(=O)OCN(C)CCl + Cl                            -31.4
C=CC(=O)OCN(C)C + O = CC(O)C(=O)OCN(C)C                                    -12.4
C=CC(=O)OCN(C)C + C=CC=C = CN(C)COC(=O)C1CC=CCC1                           -38.8
C=CC(=O)OCN(C)C + C = C=CC + CN(C)COC=O                                    9.5
C=CC(=O)OCN(C)C + O = CN(C)COC(=O)CCO                                      -10.4
C=CC(=O)OCN(C)C + ClCl = C=CC(=O)OC(Cl)N(C)C + Cl                          -31.6